Acidities, computed (gas phase, 298.15 K, from a machine-learned potential, ±0.5 kcal/mol):

**C#CCC(=O)OCC(C)(C)C**

ion formed	atom	deprotonation enthalpy (kcal/mol)
C#C[CH-]C(=O)OCC(C)(C)C	C	351.1
[C-]#CCC(=O)OCC(C)(C)C	C	372.0

**C#CCC(=O)OCCC=C**

ion formed	atom	deprotonation enthalpy (kcal/mol)
C#C[CH-]C(=O)OCCC=C	C	350.5
[C-]#CCC(=O)OCCC=C	C	371.7